# Proton affinities (computed, gas phase, 298.15 K, ±0.5 kcal/mol)

## O=C(O)C1CN1CF

ion formed,atom,proton affinity (kcal/mol)
O=C(O)C1C[NH+]1CF,N,210.6
OC(=[OH+])C1CN1CF,O,198.1

## C#CCC(N)(O)CC=O

ion formed,atom,proton affinity (kcal/mol)
C#CCC([NH3+])(O)CC=O,N,221.8